Conformers of N#Cc1ccc(C=C=CCC2CCC2)cc1, calculated (gas phase, atoms numbered as in the SMILES, hydrogens last, machine-learned potential, ±0.4 kJ/mol)

conformer	shape	ΔE (kJ/mol)
1	C5-C6-C7-C8 1°; C8-C9-C10-C11 114°; C9-C10-C11-C12 -68°	0.0
2	C5-C6-C7-C8 1°; C8-C9-C10-C11 114°; C9-C10-C11-C12 -172°	2.4
3	C5-C6-C7-C8 2°; C8-C9-C10-C11 -108°; C9-C10-C11-C12 174°	2.5
4	C5-C6-C7-C8 5°; C8-C9-C10-C11 -106°; C9-C10-C11-C12 175°	3.3
5	C5-C6-C7-C8 -176°; C8-C9-C10-C11 -118°; C9-C10-C11-C12 56°	5.3